Isomers, calculated (isolated molecules, 298.15 K):

C12H13ClN6O2 (±0.9 kcal/mol)

isomer: enthalpy above the lowest of these (kcal/mol)
O=C(N[C@H]1Cc2nnc(Cl)cc2N1)c1c[nH]c(CCO)n1: 0.0
CC(=O)N[C@H](C)CCc1nc(Cl)n(C#Cc2conn2)n1: 83.4

C7H15BrOSi (±0.2 kcal/mol)

C[Si](C)(C)C[C@H](Br)[C@H]1CO1: 0.0
C[Si](C)(C)C[C@H](Br)[C@@H]1CO1: 1.7

C8H12O4 (±0.2 kcal/mol)

CC(=O)C[C@H](O)/C=C\CC(=O)O: 0.0
CC(=O)C[C@H](O)/C=C/CC(=O)O: 0.5

C8H15N (±0.19 kcal/mol)

CC/C(CC1CC1)=N/C: 0.0
CC/C(CC1CC1)=N\C: 0.4

C15H25ClFNO5S (±0.3 kcal/mol)

C=C[C@]1(S(=O)(=O)NC2CCCC2)[C@H](F)O[C@](Cl)(CCO)C[C@@]1(C)O: 0.0
C=C[C@]1(S(=O)(=O)NC2CCCC2)[C@H](F)O[C@@](Cl)(CCO)C[C@@]1(C)O: 1.8
C=C[C@]1(S(=O)(=O)NC2CCCC2)[C@H](F)O[C@@](Cl)(CCO)C[C@]1(C)O: 2.3
C=C[C@]1(S(=O)(=O)NC2CCCC2)[C@@H](F)O[C@](Cl)(CCO)C[C@]1(C)O: 4.5

C8H7FS (±0.5 kcal/mol)

Fc1ccc(CC=S)cc1: 0.0
C#C[C@H](F)Cc1cccs1: 32.5
F[C@H]1[C@H]2[C@H](c3cccs3)[C@@H]12: 40.6
FCC1=C[C@H]1c1cccs1: 48.5